Bonds broken and formed (calculated, gas phase, 298.15 K, bond dissociation enthalpies in kJ/mol, ±2 kJ/mol)

COC(=O)c1ncc(C)cn1 + O (water) -> COC(=O)O + Cc1cncnc1: ΔH -18.5 kJ/mol
  broken: C-C in COC(=O)c1ncc(C)cn1 410.0, O-H in O (water) 496.4
  formed: C-O in COC(=O)O 468.3, C-H in Cc1cncnc1 456.6

c1ccc(C2CCOCC2)cc1 + O (water) -> Oc1ccccc1 (phenol) + C1CCOCC1: ΔH 42.7 kJ/mol
  broken: C-C in c1ccc(C2CCOCC2)cc1 426.6, O-H in O (water) 496.4
  formed: C-O in Oc1ccccc1 (phenol) 465.9, C-H in C1CCOCC1 414.4

C#CC(O)(CCC(=O)O)OC + CCl (chloromethane) -> C#CC(O)(CCC(=O)OC)OC + Cl (hydrogen chloride): ΔH 0.3 kJ/mol
  broken: O-H in C#CC(O)(CCC(=O)O)OC 454.2, C-Cl in CCl (chloromethane) 349.7
  formed: O-C in C#CC(O)(CCC(=O)OC)OC 372.5, H-Cl in Cl (hydrogen chloride) 431.1